## Calculated conformers (gas phase, atoms numbered as in the SMILES, hydrogens last, from a machine-learned potential, ±0.4 kJ/mol)

### COC(=O)[C@@H]1C[C@H](S(C)(=O)=O)CCC1=O

conformer: shape, ΔE (kJ/mol)
1: C1-O2-C3-O4 4°; O2-C3-C5-C6 -154°; C6-C7-S8-C9 -62°, 0.00
2: C1-O2-C3-O4 6°; O2-C3-C5-C6 -156°; C6-C7-S8-C9 61°, 1.64
3: C1-O2-C3-O4 5°; O2-C3-C5-C6 -152°; C6-C7-S8-C9 174°, 3.46
4: C1-O2-C3-O4 -4°; O2-C3-C5-C6 40°; C6-C7-S8-C9 -63°, 4.69
5: C1-O2-C3-O4 -4°; O2-C3-C5-C6 42°; C6-C7-S8-C9 174°, 5.17

### COC(=O)[C@@H]1C[C@@H](S)CCC1=O

1: C1-O2-C3-O4 5°; O2-C3-C5-C6 -159°; C6-C7-S8-H20 -60°, 0.00
2: C1-O2-C3-O4 5°; O2-C3-C5-C6 -156°; C6-C7-S8-H20 -177°, 0.34
3: C1-O2-C3-O4 0°; O2-C3-C5-C6 -83°; C6-C7-S8-H20 -61°, 2.39
4: C1-O2-C3-O4 -4°; O2-C3-C5-C6 42°; C6-C7-S8-H20 -56°, 4.64
5: C1-O2-C3-O4 -5°; O2-C3-C5-C6 44°; C6-C7-S8-H20 -178°, 5.03

### COC(=O)[C@@H]1C[C@H](S)CCC1=O

1: C1-O2-C3-O4 5°; O2-C3-C5-C6 -155°; C6-C7-S8-H20 -60°, 0.00
2: C1-O2-C3-O4 4°; O2-C3-C5-C6 -154°; C6-C7-S8-H20 179°, 1.84
3: C1-O2-C3-O4 -4°; O2-C3-C5-C6 43°; C6-C7-S8-H20 -62°, 3.27
4: C1-O2-C3-O4 3°; O2-C3-C5-C6 135°; C6-C7-S8-H20 45°, 3.30

### COC(=O)[C@@H]1C[C@@H](c2ccccc2)CCC1=O

1: C1-O2-C3-O4 0°; O2-C3-C5-C6 -87°; C6-C7-C8-C9 -122°, 0.00
2: C1-O2-C3-O4 4°; O2-C3-C5-C6 -160°; C6-C7-C8-C9 -50°, 5.47
3: C1-O2-C3-O4 -4°; O2-C3-C5-C6 46°; C6-C7-C8-C9 174°, 9.13
4: C1-O2-C3-O4 -4°; O2-C3-C5-C6 40°; C6-C7-C8-C9 133°, 9.56

### COC(=O)[C@@H]1CCC(=O)[C@@H](Br)C1

1: C1-O2-C3-O4 0°; O2-C3-C5-C6 -74°, 0.00
2: C1-O2-C3-O4 0°; O2-C3-C5-C6 -168°, 1.05
3: C1-O2-C3-O4 -1°; O2-C3-C5-C6 136°, 4.03
4: C1-O2-C3-O4 0°; O2-C3-C5-C6 60°, 4.73
5: C1-O2-C3-O4 0°; O2-C3-C5-C6 175°, 7.36

### COC(=O)[C@@H]1CCC(=O)[C@H](Br)C1

1: C1-O2-C3-O4 -3°; O2-C3-C5-C6 -1°, 0.00
2: C1-O2-C3-O4 1°; O2-C3-C5-C6 -166°, 1.03
3: C1-O2-C3-O4 -1°; O2-C3-C5-C6 -76°, 1.64
4: C1-O2-C3-O4 0°; O2-C3-C5-C6 61°, 3.77